# Dissociation curves (computed, gas phase, molecules kept rigid in the shapes that they have in contact, zero with the same shapes far apart, from a machine-learned potential, ±0.4 kJ/mol)

## C=C(C)/C=C/N and CNC(C)=O (N-methylacetamide), H···O

distance (Å),energy (kJ/mol)
1.61,-15.6
1.81,-29.5
2.01,-32.6
2.21,-30.9
2.41,-27.5
2.71,-21.8
3.01,-16.8
3.51,-10.8
4.01,-7.1
5.01,-3.4
6.01,-1.8
8.01,-0.7

## CCC(C)(C)Br and C (methane), Br···H

distance (Å),energy (kJ/mol)
2.83,-3.1
3.03,-5.3
3.23,-5.7
3.43,-5.4
3.63,-4.7
3.93,-3.6
4.23,-2.7
4.73,-1.6
5.23,-0.9
6.23,-0.4
7.23,-0.2
9.23,0.0

## CC#C[N+](=O)[O-] and C1CCOC1 (tetrahydrofuran), C···O

distance (Å),energy (kJ/mol)
2.81,-12.9
3.01,-22.4
3.21,-24.6
3.41,-23.3
3.61,-20.8
3.91,-16.7
4.21,-13.0
4.71,-8.5
5.21,-5.7
6.21,-2.8
7.21,-1.6
9.21,-0.7

## C[NH3+] (methylammonium) and CCO (ethanol), H···O

distance (Å),energy (kJ/mol)
1.23,-44.7
1.43,-87.0
1.63,-95.8
1.83,-91.1
2.03,-81.6
2.33,-66.5
2.63,-53.7
3.13,-38.6
3.63,-29.1
4.63,-18.2
5.63,-12.5
7.63,-7.0

## C[NH3+] (methylammonium) and CS(C)=O (dimethyl sulfoxide), H···O

distance (Å),energy (kJ/mol)
1.14,-74.4
1.34,-131.9
1.54,-143.9
1.74,-137.6
1.94,-124.8
2.24,-103.9
2.54,-85.8
3.04,-63.9
3.54,-49.5
4.54,-32.4
5.54,-22.8
7.54,-13.1

## Cc1ccccc1 (toluene) and CS(C)=O (dimethyl sulfoxide), C···S

distance (Å),energy (kJ/mol)
3.05,-12.1
3.25,-22.9
3.45,-25.5
3.65,-24.1
3.85,-21.2
4.15,-16.4
4.45,-12.3
4.95,-7.5
5.45,-4.6
6.45,-1.9
7.45,-1.0
9.45,-0.3